Calculated enthalpies of isomers (gas phase, 298.15 K)

C12H15N (±0.6 kcal/mol):

isomer	ΔH relative to the lowest isomer listed (kcal/mol)
Nc1ccc(/C=C/CC2CC2)cc1	5.9
C=CCC/C=C/c1ccc(N)cc1	0.0

C11H14N2O (±0.2 kcal/mol):

isomer	ΔH relative to the lowest isomer listed (kcal/mol)
Cc1ccc([C@@H]2NC(=O)[C@@H]2CN)cc1	1.2
Cc1ccc([C@@H]2NC(=O)[C@H]2CN)cc1	0.0

C7H9BFN3O3 (±0.7 kcal/mol):

isomer	ΔH relative to the lowest isomer listed (kcal/mol)
OB(O)c1nc(O)c2c(n1)CCN[C@@H]2F	3.3
NC(=O)NN(B(O)O)c1cccc(F)c1	0.0

C4H9NO4S (±0.5 kcal/mol):

isomer	ΔH relative to the lowest isomer listed (kcal/mol)
CNS(=O)(=O)CC(=O)OC	0.0
CS(=O)(=O)COCC(N)=O	2.8

C13H27NO4SSi (±0.9 kcal/mol):

isomer	ΔH relative to the lowest isomer listed (kcal/mol)
C[Si](C)(CN)[C@@]1(S(C)(=O)=O)CC[C@H](C=O)C[C@@H]1CCO	0.0
C[Si](C)(CS(N)(=O)=O)[C@@]1(CO)CCC[C@@H]2[C@@H](CO)C[C@@H]21	2.2

C5H6F3NOS (±0.2 kcal/mol):

isomer	ΔH relative to the lowest isomer listed (kcal/mol)
CS/C=C\C=N/OC(F)(F)F	2.7
CS/C=C/C=N/OC(F)(F)F	2.0
CS/C=C/C=N\OC(F)(F)F	0.0
CS/C=C\C=N\OC(F)(F)F	2.4

C8H17N3O (±0.5 kcal/mol):

isomer	ΔH relative to the lowest isomer listed (kcal/mol)
CC(=O)N[C@H]1CC[C@H](NN)CC1	25.5
C[C@@]1(O[C@H]2CCNC2)CNCN1	42.0
CN(C)[C@@H]1CC(=O)N(N(C)C)C1	50.6
CN[C@@]1(CC(N)=O)CCC[C@H]1N	9.4
C=CN1CCCN[C@@H]1NCCO	49.4
CN(C)[C@@H]1CC[C@@H](/C=N/O)NC1	72.7
CN[C@@H]1CCN[C@H](NC(C)=O)C1	15.0
NC(=O)N[C@@H]1CCC[C@@H](N)CC1	0.0
CC(=O)N[C@@]1(N(C)C)CCCN1	20.7
NC(=O)CCN1CCCCCN1	33.5
CC(C)(CNN)C1(/C=N/O)CC1	100.1
C1CNCN[C@@H]2OCNC[C@@H]2C1	45.8

C16H22O (±0.3 kcal/mol):

isomer	ΔH relative to the lowest isomer listed (kcal/mol)
CC(C)(C)CC(=O)/C=C\CCc1ccccc1	1.4
CC(C)(C)CC(=O)/C=C/CCc1ccccc1	0.0